# Geometry, calculated (gas phase, Å, at the energy minimum)

17
C5H7BN2O2
H -3.50 1.08 -0.81
C 1.79 0.12 1.24
C 0.56 0.75 1.23
C 1.26 -1.18 -0.56
H 2.54 0.38 1.98
O -2.09 2.00 1.12
H -2.97 2.38 1.05
H 1.20 -2.21 -2.31
N 1.63 -2.21 -1.41
H 2.63 -2.36 -1.43
N 2.15 -0.83 0.36
C -0.38 0.39 0.25
O -2.64 0.65 -0.81
B -1.79 1.05 0.19
C -0.01 -0.60 -0.65
H 0.33 1.51 1.96
H -0.71 -0.93 -1.41

Structure: Nc1cc(B(O)O)ccn1

28
C14H13Cl
C -0.64 -1.53 1.08
H -3.10 4.06 2.08
C 1.51 -1.27 -0.69
H 0.63 2.21 1.11
C -0.44 2.15 1.22
H -0.15 -3.62 1.11
H 1.64 -2.29 -3.23
C 2.62 -1.13 -1.69
H -0.65 4.20 1.79
C -3.19 1.98 1.54
H -2.99 -0.07 0.95
C 2.08 -1.31 -3.10
H 3.09 -0.15 -1.61
C 1.17 -2.52 -0.17
C -0.32 -0.27 0.58
H 1.01 0.81 -0.72
H -1.45 -1.63 1.78
H 1.34 -0.55 -3.33
C -2.47 0.86 1.15
H 3.39 -1.88 -1.51
C 0.76 -0.16 -0.31
Cl 3.39 -1.16 -4.31
C -1.09 0.93 0.98
H 1.75 -3.39 -0.45
C -1.17 3.27 1.61
C -2.54 3.19 1.77
H -4.27 1.91 1.66
C 0.10 -2.65 0.71

Structure: ClCCc1cccc(-c2ccccc2)c1

34
C14H16ClNO2
O 4.35 -2.59 1.16
H 0.52 2.41 0.56
H 2.00 -2.85 1.49
C 0.38 -1.81 0.49
C -1.41 -0.49 -0.67
C 0.03 1.75 1.27
H -1.77 0.70 1.71
C 2.38 -0.51 -0.94
H 0.79 0.51 -1.93
C 1.05 -0.22 -1.18
H -2.75 1.18 -0.66
C -1.28 -1.58 -2.97
N 4.10 -1.76 0.30
Cl -3.97 2.51 1.26
C 2.69 -1.45 0.03
H 3.18 -0.02 -1.48
C 1.71 -2.12 0.75
O 4.94 -1.15 -0.35
H -0.27 -1.92 -2.82
C 0.03 -0.85 -0.46
H -2.00 -1.04 0.06
H -1.96 3.10 2.32
H -1.96 3.54 0.60
C -1.93 -0.89 -2.03
H -0.40 -2.31 1.05
H -1.76 -1.82 -3.90
H 1.75 1.53 2.47
C 0.71 1.28 2.31
H 0.25 0.61 3.03
H -1.11 1.61 -1.13
H -2.95 -0.57 -2.23
C -1.70 1.00 -0.43
C -1.43 1.47 1.01
C -2.19 2.75 1.32

Structure: C=C[C@@H](CCl)C[C@@H](C=C)c1ccc([N+](=O)[O-])cc1

27
C8H13NO4S
C -1.00 -0.49 -2.45
H -0.73 -1.07 0.11
C 0.22 -1.41 -2.41
C -1.01 1.42 -0.89
H -1.06 0.43 1.96
H -0.04 3.27 -1.49
H -1.13 3.38 -0.08
C 0.86 -1.71 -1.11
S 1.19 -0.21 2.29
O -1.78 0.86 -0.12
C -0.39 2.76 -0.59
N -0.63 0.85 -2.07
O 1.65 0.79 1.38
H -0.30 1.14 3.41
H -1.78 -0.82 -1.77
H 0.38 -2.40 2.03
H -1.38 -0.51 -3.47
H 0.04 1.34 -2.63
H -0.82 -0.56 3.46
H 1.95 -2.13 1.25
H 1.85 -2.13 -1.17
C -0.43 0.23 2.83
H 0.45 2.59 0.08
O 0.69 -1.84 -3.44
O 1.97 -0.55 3.45
C 0.27 -1.49 0.07
C 0.94 -1.74 1.37

Structure: CC(=O)NCC(=O)/C=C/CS(C)(=O)=O